**Isomers (computed, isolated molecules, 298.15 K, machine-learned potential, ±0.015 eV)**

C5H6N2O3

isomer	relative enthalpy (eV)
C#CCC/C(=N\O)[N+](=O)[O-]	4.966
CC(=O)NCC#C[N+](=O)[O-]	3.554
C=C(/C=C/C(N)=O)[N+](=O)[O-]	1.933
N#CCC/C(=N\O)C(=O)O	0.000

C9H19NO3S

isomer	relative enthalpy (eV)
NS(=O)(=O)[C@@H]1CCC[C@@H](CCO)CC1	0.010
NS(=O)(=O)[C@@H]1CCC[C@H](CCO)CC1	0.000